Calculated bond lengths and angles (isolated molecules, atoms numbered as in the SMILES, hydrogens last)

**O=S(=O)(N[C@@H]1Cc2cccnc21)c1ccccc1**

{"bond": "O1=S2", "length_angstrom": 1.425}
{"bond": "S2=O3", "length_angstrom": 1.427}
{"bond": "S2-N4", "length_angstrom": 1.636}
{"bond": "N4-C5", "length_angstrom": 1.454}
{"bond": "C5-C6", "length_angstrom": 1.575}
{"bond": "C6-C7", "length_angstrom": 1.520}
{"bond": "C7:C8", "length_angstrom": 1.381}
{"bond": "C8:C9", "length_angstrom": 1.400}
{"bond": "C9:C10", "length_angstrom": 1.397}
{"bond": "C10:N11", "length_angstrom": 1.347}
{"bond": "N11:C12", "length_angstrom": 1.319}
{"bond": "S2-C13", "length_angstrom": 1.765}
{"bond": "C13:C14", "length_angstrom": 1.391}
{"bond": "C14:C15", "length_angstrom": 1.391}
{"bond": "C15:C16", "length_angstrom": 1.390}
{"bond": "C16:C17", "length_angstrom": 1.393}
{"bond": "C17:C18", "length_angstrom": 1.388}
{"bond": "C12-C5", "length_angstrom": 1.513}
{"bond": "C18:C13", "length_angstrom": 1.393}
{"bond": "C12:C7", "length_angstrom": 1.385}
{"bond": "N4-H19", "length_angstrom": 1.012}
{"bond": "C5-H20", "length_angstrom": 1.094}
{"bond": "C6-H21", "length_angstrom": 1.087}
{"bond": "C6-H22", "length_angstrom": 1.088}
{"bond": "C8-H23", "length_angstrom": 1.081}
{"bond": "C9-H24", "length_angstrom": 1.081}
{"bond": "C10-H25", "length_angstrom": 1.082}
{"bond": "C14-H26", "length_angstrom": 1.080}
{"bond": "C15-H27", "length_angstrom": 1.080}
{"bond": "C16-H28", "length_angstrom": 1.081}
{"bond": "C17-H29", "length_angstrom": 1.080}
{"bond": "C18-H30", "length_angstrom": 1.081}

{"angle": "O1-S2-O3", "value_degrees": 122.5}
{"angle": "O1-S2-N4", "value_degrees": 105.9}
{"angle": "O1-S2-C13", "value_degrees": 108.1}
{"angle": "O3-S2-N4", "value_degrees": 106.2}
{"angle": "O3-S2-C13", "value_degrees": 107.2}
{"angle": "N4-S2-C13", "value_degrees": 105.8}
{"angle": "S2-N4-C5", "value_degrees": 118.7}
{"angle": "N4-C5-C6", "value_degrees": 115.7}
{"angle": "N4-C5-C12", "value_degrees": 113.0}
{"angle": "C6-C5-C12", "value_degrees": 86.1}
{"angle": "C5-C6-C7", "value_degrees": 86.7}
{"angle": "C6-C7-C8", "value_degrees": 147.7}
{"angle": "C6-C7-C12", "value_degrees": 93.0}
{"angle": "C8-C7-C12", "value_degrees": 119.3}

**O=S(=O)(N[C@@H]1Cc2conc2C1)[C@@H]1CCC[C@H]2NCNC[C@H]2OC1**

{"bond": "O1=S2", "length_angstrom": 1.430}
{"bond": "S2=O3", "length_angstrom": 1.433}
{"bond": "S2-N4", "length_angstrom": 1.642}
{"bond": "N4-C5", "length_angstrom": 1.454}
{"bond": "C5-C6", "length_angstrom": 1.551}
{"bond": "C6-C7", "length_angstrom": 1.494}
{"bond": "C7:C8", "length_angstrom": 1.350}
{"bond": "C8:O9", "length_angstrom": 1.352}
{"bond": "O9:N10", "length_angstrom": 1.405}
{"bond": "N10:C11", "length_angstrom": 1.301}
{"bond": "C11-C12", "length_angstrom": 1.493}
{"bond": "S2-C13", "length_angstrom": 1.785}
{"bond": "C13-C14", "length_angstrom": 1.525}
{"bond": "C14-C15", "length_angstrom": 1.533}
{"bond": "C15-C16", "length_angstrom": 1.541}
{"bond": "C16-C17", "length_angstrom": 1.528}
{"bond": "C17-N18", "length_angstrom": 1.459}
{"bond": "N18-C19", "length_angstrom": 1.461}
{"bond": "C19-N20", "length_angstrom": 1.444}
{"bond": "N20-C21", "length_angstrom": 1.457}
{"bond": "C21-C22", "length_angstrom": 1.524}
{"bond": "C22-O23", "length_angstrom": 1.420}
{"bond": "O23-C24", "length_angstrom": 1.414}
{"bond": "C12-C5", "length_angstrom": 1.553}
{"bond": "C24-C13", "length_angstrom": 1.526}
{"bond": "C11:C7", "length_angstrom": 1.417}
{"bond": "C22-C17", "length_angstrom": 1.528}
{"bond": "N4-H25", "length_angstrom": 1.011}
{"bond": "C5-H26", "length_angstrom": 1.089}
{"bond": "C6-H27", "length_angstrom": 1.088}
{"bond": "C6-H28", "length_angstrom": 1.093}
{"bond": "C8-H29", "length_angstrom": 1.075}
{"bond": "C12-H30", "length_angstrom": 1.086}
{"bond": "C12-H31", "length_angstrom": 1.093}
{"bond": "C13-H32", "length_angstrom": 1.092}
{"bond": "C14-H33", "length_angstrom": 1.093}
{"bond": "C14-H34", "length_angstrom": 1.092}
{"bond": "C15-H35", "length_angstrom": 1.089}
{"bond": "C15-H36", "length_angstrom": 1.091}
{"bond": "C16-H37", "length_angstrom": 1.094}
{"bond": "C16-H38", "length_angstrom": 1.093}
{"bond": "C17-H39", "length_angstrom": 1.105}
{"bond": "N18-H40", "length_angstrom": 1.014}
{"bond": "C19-H41", "length_angstrom": 1.100}
{"bond": "C19-H42", "length_angstrom": 1.088}
{"bond": "N20-H43", "length_angstrom": 1.014}
{"bond": "C21-H44", "length_angstrom": 1.089}
{"bond": "C21-H45", "length_angstrom": 1.093}
{"bond": "C22-H46", "length_angstrom": 1.095}
{"bond": "C24-H47", "length_angstrom": 1.092}
{"bond": "C24-H48", "length_angstrom": 1.092}

{"angle": "O1-S2-O3", "value_degrees": 121.1}
{"angle": "O1-S2-N4", "value_degrees": 106.2}
{"angle": "O1-S2-C13", "value_degrees": 108.0}
{"angle": "O3-S2-N4", "value_degrees": 108.7}
{"angle": "O3-S2-C13", "value_degrees": 107.4}
{"angle": "N4-S2-C13", "value_degrees": 104.2}
{"angle": "S2-N4-C5", "value_degrees": 120.3}
{"angle": "N4-C5-C6", "value_degrees": 111.2}
{"angle": "N4-C5-C12", "value_degrees": 115.7}
{"angle": "C6-C5-C12", "value_degrees": 106.8}
{"angle": "C5-C6-C7", "value_degrees": 101.1}
{"angle": "C6-C7-C8", "value_degrees": 146.0}
{"angle": "C6-C7-C11", "value_degrees": 110.7}
{"angle": "C8-C7-C11", "value_degrees": 103.4}

**O=S(=O)(N[C@@H]1Cc2conc2C1)[C@H]1CCC[C@@H]2NCNC[C@H]2OC1**

{"bond": "O1=S2", "length_angstrom": 1.433}
{"bond": "S2=O3", "length_angstrom": 1.433}
{"bond": "S2-N4", "length_angstrom": 1.636}
{"bond": "N4-C5", "length_angstrom": 1.469}
{"bond": "C5-C6", "length_angstrom": 1.553}
{"bond": "C6-C7", "length_angstrom": 1.497}
{"bond": "C7:C8", "length_angstrom": 1.349}
{"bond": "C8:O9", "length_angstrom": 1.356}
{"bond": "O9:N10", "length_angstrom": 1.407}
{"bond": "N10:C11", "length_angstrom": 1.301}
{"bond": "C11-C12", "length_angstrom": 1.496}
{"bond": "S2-C13", "length_angstrom": 1.791}
{"bond": "C13-C14", "length_angstrom": 1.528}
{"bond": "C14-C15", "length_angstrom": 1.528}
{"bond": "C15-C16", "length_angstrom": 1.535}
{"bond": "C16-C17", "length_angstrom": 1.528}
{"bond": "C17-N18", "length_angstrom": 1.464}
{"bond": "N18-C19", "length_angstrom": 1.461}
{"bond": "C19-N20", "length_angstrom": 1.444}
{"bond": "N20-C21", "length_angstrom": 1.455}
{"bond": "C21-C22", "length_angstrom": 1.527}
{"bond": "C22-O23", "length_angstrom": 1.422}
{"bond": "O23-C24", "length_angstrom": 1.416}
{"bond": "C12-C5", "length_angstrom": 1.548}
{"bond": "C24-C13", "length_angstrom": 1.527}
{"bond": "C11:C7", "length_angstrom": 1.416}
{"bond": "C22-C17", "length_angstrom": 1.527}
{"bond": "N4-H25", "length_angstrom": 1.014}
{"bond": "C5-H26", "length_angstrom": 1.090}
{"bond": "C6-H27", "length_angstrom": 1.092}
{"bond": "C6-H28", "length_angstrom": 1.086}
{"bond": "C8-H29", "length_angstrom": 1.076}
{"bond": "C12-H30", "length_angstrom": 1.088}
{"bond": "C12-H31", "length_angstrom": 1.091}
{"bond": "C13-H32", "length_angstrom": 1.096}
{"bond": "C14-H33", "length_angstrom": 1.091}
{"bond": "C14-H34", "length_angstrom": 1.094}
{"bond": "C15-H35", "length_angstrom": 1.092}
{"bond": "C15-H36", "length_angstrom": 1.089}
{"bond": "C16-H37", "length_angstrom": 1.094}
{"bond": "C16-H38", "length_angstrom": 1.093}
{"bond": "C17-H39", "length_angstrom": 1.103}
{"bond": "N18-H40", "length_angstrom": 1.013}
{"bond": "C19-H41", "length_angstrom": 1.098}
{"bond": "C19-H42", "length_angstrom": 1.088}
{"bond": "N20-H43", "length_angstrom": 1.013}
{"bond": "C21-H44", "length_angstrom": 1.089}
{"bond": "C21-H45", "length_angstrom": 1.094}
{"bond": "C22-H46", "length_angstrom": 1.096}
{"bond": "C24-H47", "length_angstrom": 1.090}
{"bond": "C24-H48", "length_angstrom": 1.093}

{"angle": "O1-S2-O3", "value_degrees": 118.9}
{"angle": "O1-S2-N4", "value_degrees": 106.6}
{"angle": "O1-S2-C13", "value_degrees": 109.4}
{"angle": "O3-S2-N4", "value_degrees": 111.7}
{"angle": "O3-S2-C13", "value_degrees": 106.3}
{"angle": "N4-S2-C13", "value_degrees": 102.8}
{"angle": "S2-N4-C5", "value_degrees": 119.3}
{"angle": "N4-C5-C6", "value_degrees": 108.7}
{"angle": "N4-C5-C12", "value_degrees": 106.0}
{"angle": "C6-C5-C12", "value_degrees": 105.4}
{"angle": "C5-C6-C7", "value_degrees": 100.9}
{"angle": "C6-C7-C8", "value_degrees": 146.5}
{"angle": "C6-C7-C11", "value_degrees": 110.3}
{"angle": "C8-C7-C11", "value_degrees": 103.1}

**O=S(=O)(N[C@@H]1Cc2occc2[C@@H]2CC[C@H]12)c1cocn1**

{"bond": "O1=S2", "length_angstrom": 1.421}
{"bond": "S2=O3", "length_angstrom": 1.425}
{"bond": "S2-N4", "length_angstrom": 1.617}
{"bond": "N4-C5", "length_angstrom": 1.470}
{"bond": "C5-C6", "length_angstrom": 1.530}
{"bond": "C6-C7", "length_angstrom": 1.481}
{"bond": "C7:O8", "length_angstrom": 1.361}
{"bond": "O8:C9", "length_angstrom": 1.363}
{"bond": "C9:C10", "length_angstrom": 1.354}
{"bond": "C10:C11", "length_angstrom": 1.437}
{"bond": "C11-C12", "length_angstrom": 1.488}
{"bond": "C12-C13", "length_angstrom": 1.554}
{"bond": "C13-C14", "length_angstrom": 1.545}
{"bond": "C14-C15", "length_angstrom": 1.549}
{"bond": "S2-C16", "length_angstrom": 1.751}
{"bond": "C16:C17", "length_angstrom": 1.350}
{"bond": "C17:O18", "length_angstrom": 1.361}
{"bond": "O18:C19", "length_angstrom": 1.353}
{"bond": "C19:N20", "length_angstrom": 1.288}
{"bond": "C15-C5", "length_angstrom": 1.520}
{"bond": "N20:C16", "length_angstrom": 1.389}
{"bond": "C11:C7", "length_angstrom": 1.356}
{"bond": "C15-C12", "length_angstrom": 1.554}
{"bond": "N4-H21", "length_angstrom": 1.011}
{"bond": "C5-H22", "length_angstrom": 1.095}
{"bond": "C6-H23", "length_angstrom": 1.090}
{"bond": "C6-H24", "length_angstrom": 1.093}
{"bond": "C9-H25", "length_angstrom": 1.074}
{"bond": "C10-H26", "length_angstrom": 1.076}
{"bond": "C12-H27", "length_angstrom": 1.090}
{"bond": "C13-H28", "length_angstrom": 1.089}
{"bond": "C13-H29", "length_angstrom": 1.087}
{"bond": "C14-H30", "length_angstrom": 1.089}
{"bond": "C14-H31", "length_angstrom": 1.088}
{"bond": "C15-H32", "length_angstrom": 1.092}
{"bond": "C17-H33", "length_angstrom": 1.072}
{"bond": "C19-H34", "length_angstrom": 1.075}

{"angle": "O1-S2-O3", "value_degrees": 122.4}
{"angle": "O1-S2-N4", "value_degrees": 106.9}
{"angle": "O1-S2-C16", "value_degrees": 108.2}
{"angle": "O3-S2-N4", "value_degrees": 108.2}
{"angle": "O3-S2-C16", "value_degrees": 105.1}
{"angle": "N4-S2-C16", "value_degrees": 104.8}
{"angle": "S2-N4-C5", "value_degrees": 119.3}
{"angle": "N4-C5-C6", "value_degrees": 110.1}
{"angle": "N4-C5-C15", "value_degrees": 109.1}
{"angle": "C6-C5-C15", "value_degrees": 113.3}
{"angle": "C5-C6-C7", "value_degrees": 107.9}
{"angle": "C6-C7-O8", "value_degrees": 120.7}
{"angle": "C6-C7-C11", "value_degrees": 128.3}
{"angle": "O8-C7-C11", "value_degrees": 111.0}

**O=S(=O)(N[C@@H]1Cc2occc2[C@H]2CC[C@@H]21)c1cocn1**

{"bond": "O1=S2", "length_angstrom": 1.421}
{"bond": "S2=O3", "length_angstrom": 1.425}
{"bond": "S2-N4", "length_angstrom": 1.617}
{"bond": "N4-C5", "length_angstrom": 1.467}
{"bond": "C5-C6", "length_angstrom": 1.552}
{"bond": "C6-C7", "length_angstrom": 1.499}
{"bond": "C7:O8", "length_angstrom": 1.361}
{"bond": "O8:C9", "length_angstrom": 1.364}
{"bond": "C9:C10", "length_angstrom": 1.356}
{"bond": "C10:C11", "length_angstrom": 1.434}
{"bond": "C11-C12", "length_angstrom": 1.487}
{"bond": "C12-C13", "length_angstrom": 1.548}
{"bond": "C13-C14", "length_angstrom": 1.563}
{"bond": "C14-C15", "length_angstrom": 1.539}
{"bond": "S2-C16", "length_angstrom": 1.750}
{"bond": "C16:C17", "length_angstrom": 1.351}
{"bond": "C17:O18", "length_angstrom": 1.361}
{"bond": "O18:C19", "length_angstrom": 1.354}
{"bond": "C19:N20", "length_angstrom": 1.288}
{"bond": "C15-C5", "length_angstrom": 1.515}
{"bond": "N20:C16", "length_angstrom": 1.389}
{"bond": "C11:C7", "length_angstrom": 1.362}
{"bond": "C15-C12", "length_angstrom": 1.527}
{"bond": "N4-H21", "length_angstrom": 1.012}
{"bond": "C5-H22", "length_angstrom": 1.090}
{"bond": "C6-H23", "length_angstrom": 1.091}
{"bond": "C6-H24", "length_angstrom": 1.093}
{"bond": "C9-H25", "length_angstrom": 1.074}
{"bond": "C10-H26", "length_angstrom": 1.076}
{"bond": "C12-H27", "length_angstrom": 1.095}
{"bond": "C13-H28", "length_angstrom": 1.087}
{"bond": "C13-H29", "length_angstrom": 1.089}
{"bond": "C14-H30", "length_angstrom": 1.089}
{"bond": "C14-H31", "length_angstrom": 1.087}
{"bond": "C15-H32", "length_angstrom": 1.095}
{"bond": "C17-H33", "length_angstrom": 1.073}
{"bond": "C19-H34", "length_angstrom": 1.075}

{"angle": "O1-S2-O3", "value_degrees": 122.5}
{"angle": "O1-S2-N4", "value_degrees": 106.5}
{"angle": "O1-S2-C16", "value_degrees": 108.3}
{"angle": "O3-S2-N4", "value_degrees": 108.2}
{"angle": "O3-S2-C16", "value_degrees": 104.6}
{"angle": "N4-S2-C16", "value_degrees": 105.8}
{"angle": "S2-N4-C5", "value_degrees": 120.3}
{"angle": "N4-C5-C6", "value_degrees": 111.8}
{"angle": "N4-C5-C15", "value_degrees": 110.7}
{"angle": "C6-C5-C15", "value_degrees": 106.2}
{"angle": "C5-C6-C7", "value_degrees": 111.4}
{"angle": "C6-C7-O8", "value_degrees": 119.3}
{"angle": "C6-C7-C11", "value_degrees": 130.1}
{"angle": "O8-C7-C11", "value_degrees": 110.7}

**O=S(=O)(N[C@@H]1Cc2occc2[C@H]2CC[C@H]21)c1cocn1**

{"bond": "O1=S2", "length_angstrom": 1.426}
{"bond": "S2=O3", "length_angstrom": 1.421}
{"bond": "S2-N4", "length_angstrom": 1.613}
{"bond": "N4-C5", "length_angstrom": 1.468}
{"bond": "C5-C6", "length_angstrom": 1.535}
{"bond": "C6-C7", "length_angstrom": 1.483}
{"bond": "C7:O8", "length_angstrom": 1.361}
{"bond": "O8:C9", "length_angstrom": 1.364}
{"bond": "C9:C10", "length_angstrom": 1.354}
{"bond": "C10:C11", "length_angstrom": 1.438}
{"bond": "C11-C12", "length_angstrom": 1.490}
{"bond": "C12-C13", "length_angstrom": 1.554}
{"bond": "C13-C14", "length_angstrom": 1.544}
{"bond": "C14-C15", "length_angstrom": 1.546}
{"bond": "S2-C16", "length_angstrom": 1.750}
{"bond": "C16:C17", "length_angstrom": 1.350}
{"bond": "C17:O18", "length_angstrom": 1.362}
{"bond": "O18:C19", "length_angstrom": 1.354}
{"bond": "C19:N20", "length_angstrom": 1.288}
{"bond": "C15-C5", "length_angstrom": 1.523}
{"bond": "N20:C16", "length_angstrom": 1.389}
{"bond": "C11:C7", "length_angstrom": 1.357}
{"bond": "C15-C12", "length_angstrom": 1.557}
{"bond": "N4-H21", "length_angstrom": 1.012}
{"bond": "C5-H22", "length_angstrom": 1.090}
{"bond": "C6-H23", "length_angstrom": 1.093}
{"bond": "C6-H24", "length_angstrom": 1.090}
{"bond": "C9-H25", "length_angstrom": 1.074}
{"bond": "C10-H26", "length_angstrom": 1.076}
{"bond": "C12-H27", "length_angstrom": 1.090}
{"bond": "C13-H28", "length_angstrom": 1.089}
{"bond": "C13-H29", "length_angstrom": 1.088}
{"bond": "C14-H30", "length_angstrom": 1.087}
{"bond": "C14-H31", "length_angstrom": 1.089}
{"bond": "C15-H32", "length_angstrom": 1.089}
{"bond": "C17-H33", "length_angstrom": 1.073}
{"bond": "C19-H34", "length_angstrom": 1.075}

{"angle": "O1-S2-O3", "value_degrees": 122.4}
{"angle": "O1-S2-N4", "value_degrees": 108.1}
{"angle": "O1-S2-C16", "value_degrees": 104.8}
{"angle": "O3-S2-N4", "value_degrees": 106.5}
{"angle": "O3-S2-C16", "value_degrees": 107.7}
{"angle": "N4-S2-C16", "value_degrees": 106.4}
{"angle": "S2-N4-C5", "value_degrees": 122.0}
{"angle": "N4-C5-C6", "value_degrees": 111.2}
{"angle": "N4-C5-C15", "value_degrees": 107.3}
{"angle": "C6-C5-C15", "value_degrees": 112.1}
{"angle": "C5-C6-C7", "value_degrees": 107.7}
{"angle": "C6-C7-O8", "value_degrees": 120.7}
{"angle": "C6-C7-C11", "value_degrees": 128.2}
{"angle": "O8-C7-C11", "value_degrees": 111.1}